Calculated positions (Å), relaxed molecules. Atoms in the order of the SMILES, hydrogens last

C[S@](=O)[C@H]1C[C@H]1/C=C/Oc1ccccc1

atom  x (Å)   y (Å)   z (Å)
C1    0.885   -3.750  1.850
S2    0.274   -2.084  1.559
O3    0.335   -1.889  0.086
C4    1.702   -1.260  2.282
C5    2.616   -0.556  1.324
C6    1.745   0.253   2.241
C7    0.576   1.027   1.766
C8    0.349   1.322   0.489
O9    -0.721  2.087   0.121
C10   -1.281  1.803   -1.104
C11   -1.939  2.851   -1.740
C12   -2.554  2.624   -2.962
C13   -2.507  1.363   -3.551
C14   -1.849  0.327   -2.899
C15   -1.235  0.533   -1.665
H16   0.165   -4.426  1.395
H17   1.856   -3.852  1.372
H18   0.946   -3.934  2.921
H19   2.104   -1.772  3.146
H20   2.325   -0.631  0.287
H21   3.676   -0.589  1.522
H22   2.252   0.684   3.095
H23   -0.140  1.358   2.508
H24   0.993   1.007   -0.322
H25   -1.957  3.823   -1.268
H26   -3.065  3.436   -3.461
H27   -2.983  1.191   -4.505
H28   -1.816  -0.658  -3.342
H29   -0.751  -0.285  -1.146

Bonds of each atom but hydrogen, with their lengths:
C1: S2 1.798, H16 1.087, H17 1.087, H18 1.088
S2: C1 1.798, O3 1.487, C4 1.800
O3: S2 1.487
C4: S2 1.800, C5 1.500, C6 1.514, H19 1.082
C5: C4 1.500, C6 1.501, H20 1.080, H21 1.079
C6: C4 1.514, C5 1.501, C7 1.480, H22 1.083
C7: C6 1.480, C8 1.330, H23 1.083
C8: C7 1.330, O9 1.366, H24 1.082
O9: C8 1.366, C10 1.377
C10: O9 1.377, C11 1.391, C15 1.389
C11: C10 1.391, C12 1.387, H25 1.081
C12: C11 1.387, C13 1.393, H26 1.081
C13: C12 1.393, C14 1.390, H27 1.080
C14: C13 1.390, C15 1.394, H28 1.081
C15: C10 1.389, C14 1.394, H29 1.083

C=C(C)/C=C/OC[C@H]1CO1

atom  x (Å)   y (Å)   z (Å)
C1    0.940   1.247   -3.141
C2    -0.095  0.830   -2.396
C3    -1.471  0.703   -2.985
C4    0.105   0.487   -0.991
C5    -0.890  0.081   -0.189
O6    -0.803  -0.258  1.119
C7    0.484   -0.169  1.704
C8    0.344   -0.563  3.142
C9    0.604   -1.935  3.564
O10   1.573   -0.901  3.780
H11   1.932   1.339   -2.719
H12   0.812   1.504   -4.183
H13   -1.464  0.987   -4.033
H14   -1.836  -0.323  -2.909
H15   -2.183  1.341   -2.460
H16   1.114   0.578   -0.613
H17   -1.908  -0.020  -0.535
H18   0.863   0.853   1.623
H19   1.185   -0.842  1.204
H20   -0.325  0.047   3.737
H21   0.138   -2.313  4.463
H22   0.881   -2.669  2.818

Bonds of each atom but hydrogen, with their lengths:
C1: C2 1.342, H11 1.082, H12 1.081
C2: C1 1.342, C3 1.502, C4 1.460
C3: C2 1.502, H13 1.086, H14 1.092, H15 1.091
C4: C2 1.460, C5 1.341, H16 1.081
C5: C4 1.341, O6 1.354, H17 1.080
O6: C5 1.354, C7 1.417
C7: O6 1.417, C8 1.498, H18 1.093, H19 1.093
C8: C7 1.498, C9 1.459, O10 1.425, H20 1.083
C9: C8 1.459, O10 1.433, H21 1.081, H22 1.083
O10: C8 1.425, C9 1.433

O=C(O)C(=O)C(=O)Cl

atom  x (Å)   y (Å)   z (Å)
O1    -0.883  0.546   -1.574
C2    -0.013  -0.136  -1.117
O3    0.840   -0.869  -1.822
C4    0.207   -0.236  0.393
O5    1.069   -0.929  0.864
C6    -0.750  0.579   1.253
O7    -1.738  0.150   1.739
Cl8   -0.164  2.218   1.464
H9    1.430   -1.322  -1.201

Bonds of each atom but hydrogen, with their lengths:
O1: C2 1.196
C2: O1 1.196, O3 1.327, C4 1.529
O3: C2 1.327, H9 0.969
C4: C2 1.529, O5 1.202, C6 1.523
O5: C4 1.202
C6: C4 1.523, O7 1.182, Cl8 1.753
O7: C6 1.182
Cl8: C6 1.753

CC(=O)C[C@H](C=O)CCCO

atom  x (Å)   y (Å)   z (Å)
C1    -0.804  0.220   -3.295
C2    0.317   0.148   -2.291
O3    1.353   0.756   -2.447
C4    0.077   -0.735  -1.087
C5    1.078   -0.513  0.030
C6    1.052   -1.629  1.044
O7    0.327   -2.595  0.991
C8    0.985   0.860   0.717
C9    -0.413  1.289   1.162
C10   -1.113  0.303   2.075
O11   -0.240  0.020   3.163
H12   -1.193  -0.774  -3.512
H13   -0.458  0.699   -4.206
H14   -1.624  0.801   -2.870
H15   0.130   -1.772  -1.432
H16   -0.952  -0.608  -0.747
H17   2.084   -0.558  -0.404
H18   1.777   -1.515  1.867
H19   1.646   0.854   1.585
H20   1.374   1.607   0.026
H21   -1.055  1.467   0.297
H22   -0.324  2.245   1.682
H23   -2.049  0.735   2.436
H24   -1.353  -0.619  1.538
H25   -0.625  -0.688  3.681

Bonds of each atom but hydrogen, with their lengths:
C1: C2 1.507, H12 1.089, H13 1.086, H14 1.091
C2: C1 1.507, O3 1.211, C4 1.512
O3: C2 1.211
C4: C2 1.512, C5 1.516, H15 1.094, H16 1.091
C5: C4 1.516, C6 1.508, C8 1.538, H17 1.097
C6: C5 1.508, O7 1.209, H18 1.103
O7: C6 1.209
C8: C5 1.538, C9 1.529, H19 1.091, H20 1.089
C9: C8 1.529, C10 1.515, H21 1.092, H22 1.092
C10: C9 1.515, O11 1.423, H23 1.092, H24 1.094
O11: C10 1.423, H25 0.958